Bonds broken and formed, calculated (gas phase, 298.15 K, bond dissociation enthalpies in kcal/mol, from a machine-learned potential, ±0.5 kcal/mol)

COC1CC(CO)OC1=O + C -> CC1CC(CO)OC1=O + CO
Broken: C-O in COC1CC(CO)OC1=O 79.3, C-H in C 104.7
Formed: C-C in CC1CC(CO)OC1=O 85.1, O-H in CO 104.7
ΔH = 184.0 - 189.8 = -5.8 kcal/mol